# Deprotonation enthalpies (computed, gas phase, 298.15 K, machine-learned potential, ±0.5 kcal/mol)

## CC(C)C(O)C=CC=O

ion formed	atom	deprotonation enthalpy (kcal/mol)
CC(C)C([O-])C=CC=O	O	358.7

## COC(O)C=CC=O

ion formed	atom	deprotonation enthalpy (kcal/mol)
COC([O-])C=CC=O	O	351.1

## ON1CCC(Cl)CC1

ion formed	atom	deprotonation enthalpy (kcal/mol)
[O-]N1CCC(Cl)CC1	O	368.7